## Computed bonds broken and formed (gas phase, 298.15 K, bond dissociation enthalpies in kcal/mol, from a machine-learned potential, ±0.5 kcal/mol)

NC1CNC1=O + chloromethane, CCl -> methane, C + NC1(Cl)CNC1=O
Broken: H-C in NC1CNC1=O 88.4, C-Cl in chloromethane, CCl 83.6
Formed: H-C in methane, C 104.7, C-Cl in NC1(Cl)CNC1=O 75.5
ΔH = 172.0 - 180.2 = -8.2 kcal/mol

O=C1CC(CCl)N1 + hydrogen fluoride, F -> O=C1CC(CF)N1 + hydrogen chloride, Cl
Broken: C-Cl in O=C1CC(CCl)N1 84.3, F-H in hydrogen fluoride, F 136.3
Formed: C-F in O=C1CC(CF)N1 112.0, Cl-H in hydrogen chloride, Cl 103.0
ΔH = 220.6 - 215.0 = 5.6 kcal/mol